Reaction thermochemistry (calculated, isolated molecules, 298.15 K, ±2 kJ/mol)

| reaction | type | reaction enthalpy (kJ/mol) |
| --- | --- | --- |
| NCCC(=O)OCCO = NCCC(=O)OCC=O + [H][H] | loss of hydrogen from the alcohol | 83 |
| NCCC(=O)OCCO + ClCl = NCCC(=O)OCC(O)Cl + Cl | chlorination of a saturated carbon | -153 |
| NCCC(=O)OCCO + C = CCCN + O=COCCO | exchange of groups with methane | 48 |
| NCCC(=O)OCCO = C=COC(=O)CCN + O | loss of water | 38 |